## Heats of reaction (calculated, gas phase, 298.15 K, ±2 kJ/mol)

reaction	type	heat of reaction (kJ/mol)
NC(Cl)(CO)C(=O)NCS + hydrogen chloride (Cl) -> NC(CO)C(=O)NCS + chlorine (ClCl)	reverse of the chlorination of a saturated carbon	126.0
CC(N)CO + O=CNCS -> NC(CO)C(=O)NCS + methane (C)	reverse of the exchange of groups with methane	-45.4
NC(CO)C(=O)O + NCS -> NC(CO)C(=O)NCS + water (O)	reverse of the hydrolysis of the C(=O)-N bond	-32.9
C=C(N)C(=O)NCS + water (O) -> NC(CO)C(=O)NCS	reverse of the loss of water	-23.6
C#CCC(Cl)CO -> C#CCC=CO + hydrogen chloride (Cl)	reverse of the addition of hydrogen chloride to the C=C bond	58.3
C#CCCC(O)O -> C#CCC=CO + water (O)	reverse of the addition of water to the C=C bond	72.7
acetylene (C#C) + CCC=CO -> C#CCC=CO + methane (C)	reverse of the exchange of groups with methane	-26.4
C#CCCC(O)Br -> C#CCC=CO + hydrogen bromide (Br)	reverse of the addition of hydrogen bromide to the C=C bond	78.2
COC(Cl)C1CC(=O)N1 + hydrogen chloride (Cl) -> COCC1CC(=O)N1 + chlorine (ClCl)	reverse of the chlorination of a saturated carbon	143.6
COCC1(Cl)CC(=O)N1 + hydrogen chloride (Cl) -> COCC1CC(=O)N1 + chlorine (ClCl)	reverse of the chlorination of a saturated carbon	130.0
CC1CC(=O)N1 + dimethyl ether (COC) -> COCC1CC(=O)N1 + methane (C)	reverse of the exchange of groups with methane	-23.8
2-methylfuran (Cc1ccco1) + OCCl -> OC(Cl)c1ccco1 + methane (C)	reverse of the exchange of groups with methane	-11.8
OC(Cl)(Cl)c1ccco1 + hydrogen chloride (Cl) -> OC(Cl)c1ccco1 + chlorine (ClCl)	reverse of the chlorination of a saturated carbon	113.2
OC(Cl)c1ccc(Cl)o1 + hydrogen chloride (Cl) -> OC(Cl)c1ccco1 + chlorine (ClCl)	reverse of the chlorination of the aromatic ring	108.9
O=C(Cl)c1ccco1 + hydrogen ([H][H]) -> OC(Cl)c1ccco1	reverse of the loss of hydrogen from the alcohol	-38.0